Enthalpies of homolysis, calculated (isolated molecules, 298.15 K, from a machine-learned potential, ±2 kJ/mol):

**COP(=O)(OC)OC1CCCC1CO**

bond: radicals formed; enthalpy of homolysis (kJ/mol)
C-C: COP(=O)(OC)OC1[CH]CCC1 + [CH2]O; 374
C-O: methyl radical ([CH3]) + COP([O])(=O)OC1CCCC1CO; 391
C-H: COP(=O)(OC)OC1CCCC1[CH]O + hydrogen atom ([H]); 394
C-H: COP(=O)(OC)OC1CCC[C]1CO + hydrogen atom ([H]); 401
C-H: COP(=O)(OC)OC1C[CH]CC1CO + hydrogen atom ([H]); 405
C-O: COP([O])(=O)OC + OCC1[CH]CCC1; 406
C-H: COP(=O)(OC)OC1CC[CH]C1CO + hydrogen atom ([H]); 407
C-H: COP(=O)(OC)OC1[CH]CCC1CO + hydrogen atom ([H]); 412
C-H: COP(=O)(OC)O[C]1CCCC1CO + hydrogen atom ([H]); 414
C-O: [CH2]C1CCCC1OP(=O)(OC)OC + hydroxyl radical ([OH]); 416
C-H: [CH2]OP(=O)(OC)OC1CCCC1CO + hydrogen atom ([H]); 419
O-H: COP(=O)(OC)OC1CCCC1C[O] + hydrogen atom ([H]); 460
O-P: methoxy radical (C[O]) + CO[P](=O)OC1CCCC1CO; 479
O-P: CO[P](=O)OC + [O]C1CCCC1CO; 490

**COP(=O)(OC)OC1CCCC1N**

C-O: methyl radical ([CH3]) + COP([O])(=O)OC1CCCC1N; 350
C-N: COP(=O)(OC)OC1[CH]CCC1 + amino radical ([NH2]); 359
C-H: COP(=O)(OC)OC1CCC[C]1N + hydrogen atom ([H]); 362
C-O: COP([O])(=O)OC + NC1[CH]CCC1; 393
C-H: COP(=O)(OC)OC1C[CH]CC1N + hydrogen atom ([H]); 409
C-H: COP(=O)(OC)OC1CC[CH]C1N + hydrogen atom ([H]); 409
C-H: COP(=O)(OC)OC1[CH]CCC1N + hydrogen atom ([H]); 412
C-H: COP(=O)(OC)O[C]1CCCC1N + hydrogen atom ([H]); 414
C-H: [CH2]OP(=O)(OC)OC1CCCC1N + hydrogen atom ([H]); 422
N-H: COP(=O)(OC)OC1CCCC1[NH] + hydrogen atom ([H]); 425
O-P: methoxy radical (C[O]) + CO[P](=O)OC1CCCC1N; 470
O-P: CO[P](=O)OC + NC1CCCC1[O]; 474

**CP(C)(=O)C1CCCC1Br**

C-Br: CP(C)(=O)C1[CH]CCC1 + bromine atom ([Br]); 287
C-P: C[P](C)=O + BrC1[CH]CCC1; 330
C-P: methyl radical ([CH3]) + C[P](=O)C1CCCC1Br; 363
C-H: CP(C)(=O)[C]1CCCC1Br + hydrogen atom ([H]); 384
C-H: CP(C)(=O)C1CCC[C]1Br + hydrogen atom ([H]); 399
C-H: CP(C)(=O)C1CC[CH]C1Br + hydrogen atom ([H]); 401
C-H: CP(C)(=O)C1[CH]CCC1Br + hydrogen atom ([H]); 402
C-H: CP(C)(=O)C1C[CH]CC1Br + hydrogen atom ([H]); 412
C-H: [CH2]P(C)(=O)C1CCCC1Br + hydrogen atom ([H]); 431

**CP(C)(=O)C1CCCC1C(=O)O**

C-P: C[P](C)=O + O=C(O)C1[CH]CCC1; 361
C-P: methyl radical ([CH3]) + C[P](=O)C1CCCC1C(=O)O; 370
C-H: CP(C)(=O)C1CCC[C]1C(=O)O + hydrogen atom ([H]); 383
C-C: CP(C)(=O)C1[CH]CCC1 + O=[C]O; 388
C-H: CP(C)(=O)[C]1CCCC1C(=O)O + hydrogen atom ([H]); 389
C-H: CP(C)(=O)C1CC[CH]C1C(=O)O + hydrogen atom ([H]); 413
C-H: CP(C)(=O)C1C[CH]CC1C(=O)O + hydrogen atom ([H]); 414
C-H: CP(C)(=O)C1[CH]CCC1C(=O)O + hydrogen atom ([H]); 414
C-H: [CH2]P(C)(=O)C1CCCC1C(=O)O + hydrogen atom ([H]); 431
C-O: CP(C)(=O)C1CCCC1[C]=O + hydroxyl radical ([OH]); 468
O-H: CP(C)(=O)C1CCCC1C([O])=O + hydrogen atom ([H]); 468